**Effects of one substituent, computed (gas phase, 298.15 K, ±0.6 kcal/mol)**

Bond dissociation enthalpy

{"substituent": "acetyl", "molecule": "COP(=O)(OC)c1cccc(CC(C)=O)c1", "product": "COP(=O)(OC)c1[c]ccc(CC(C)=O)c1 + [H]", "bond_dissociation_enthalpy_kcal_per_mol": 113.5}
{"substituent": "ethyl", "molecule": "CCCc1cccc(P(=O)(OC)OC)c1", "product": "CCCc1cc[c]c(P(=O)(OC)OC)c1 + [H]", "bond_dissociation_enthalpy_kcal_per_mol": 113.5}
{"substituent": "methoxycarbonyl", "molecule": "COC(=O)Cc1cccc(P(=O)(OC)OC)c1", "product": "COC(=O)Cc1cc[c]c(P(=O)(OC)OC)c1 + [H]", "bond_dissociation_enthalpy_kcal_per_mol": 113.5}
{"substituent": "carboxy", "molecule": "COP(=O)(OC)c1cccc(CC(=O)O)c1", "product": "COP(=O)(OC)c1[c]ccc(CC(=O)O)c1 + [H]", "bond_dissociation_enthalpy_kcal_per_mol": 113.7}
{"substituent": "cyano", "molecule": "COP(=O)(OC)c1cccc(CC#N)c1", "product": "COP(=O)(OC)c1[c]ccc(CC#N)c1 + [H]", "bond_dissociation_enthalpy_kcal_per_mol": 113.8}

Deprotonation enthalpy

{"substituent": "formyl", "molecule": "O=CC(O)NC(=O)c1ccccc1", "product": "O=C[C-](O)NC(=O)c1ccccc1", "deprotonation_enthalpy_kcal_per_mol": 351.0}
{"substituent": "acetyl", "molecule": "CC(=O)C(O)NC(=O)c1ccccc1", "product": "CC(=O)[C-](O)NC(=O)c1ccccc1", "deprotonation_enthalpy_kcal_per_mol": 354.6}
{"substituent": "methoxycarbonyl", "molecule": "COC(=O)C(O)NC(=O)c1ccccc1", "product": "COC(=O)[C-](O)NC(=O)c1ccccc1", "deprotonation_enthalpy_kcal_per_mol": 359.3}
{"substituent": "carboxy", "molecule": "O=C(NC(O)C(=O)O)c1ccccc1", "product": "O=C(N[C-](O)C(=O)O)c1ccccc1", "deprotonation_enthalpy_kcal_per_mol": 360.3}
{"substituent": "carbamoyl", "molecule": "NC(=O)C(O)NC(=O)c1ccccc1", "product": "NC(=O)[C-](O)NC(=O)c1ccccc1", "deprotonation_enthalpy_kcal_per_mol": 365.4}